**Calculated electron affinities of radicals (gas phase, 298.15 K, from a machine-learned potential, ±1.8 kJ/mol)**

radical: anion | electron affinity (kJ/mol)
[O]CC=CCF: [O-]CC=CCF | 212